**Bond dissociation enthalpy by substituent (calculated, isolated molecules, 298.15 K, machine-learned potential, ±0.02 eV)**

substituent: molecule; product; bond dissociation enthalpy (eV)
trimethylsilyl: CC(=O)OC(CN)C[Si](C)(C)C; [CH2]C(=O)OC(CN)C[Si](C)(C)C + [H]; 4.261
H: CC(=O)OC(C)CN; [CH2]C(=O)OC(C)CN + [H]; 4.270
ethynyl: C#CCC(CN)OC(C)=O; C#CCC(CN)OC([CH2])=O + [H]; 4.272
acetamido: CC(=O)NCC(CN)OC(C)=O; [CH2]C(=O)OC(CN)CNC(C)=O + [H]; 4.274
4-aminophenyl: CC(=O)OC(CN)Cc1ccc(N)cc1; [CH2]C(=O)OC(CN)Cc1ccc(N)cc1 + [H]; 4.284

4-pyridyl: CCC(Br)c1ccncc1; CC[C](Br)c1ccncc1 + [H]; 3.803
tert-butyl: CCC(Br)C(C)(C)C; CC[C](Br)C(C)(C)C + [H]; 4.213
ethyl: CCC(Br)CC; CC[C](Br)CC + [H]; 4.237
cyanomethyl: CCC(Br)CC#N; CC[C](Br)CC#N + [H]; 4.264
acetoxy: CCC(Br)OC(C)=O; CC[C](Br)OC(C)=O + [H]; 4.339

tert-butyl: CC(=O)OC(CC(C)(C)C)C(C)(C)C; CC([O])=O + CC(C)(C)[CH]CC(C)(C)C; 3.877
formyl: CC(=O)OC(CC=O)C(C)(C)C; CC([O])=O + CC(C)(C)[CH]CC=O; 3.882
H: CC(=O)OC(C)C(C)(C)C; CC([O])=O + C[CH]C(C)(C)C; 3.924
cyclobutyl: CC(=O)OC(CC1CCC1)C(C)(C)C; CC([O])=O + CC(C)(C)[CH]CC1CCC1; 3.945
acetamido: CC(=O)NCC(OC(C)=O)C(C)(C)C; CC(=O)NC[CH]C(C)(C)C + CC([O])=O; 4.000